Conformers of C#C[C@]1(C)C[C@](S)(C=C)[C@@H](/N=C(/Cl)c2ccsc2)c2ccccc21 (computed, isolated molecules, atoms numbered as in the SMILES, hydrogens last, ±0.4 kJ/mol):

conformer	shape	relative energy (kJ/mol)
1	C5-C6-S7-H31 57°; C5-C6-C8-C9 124°; C6-C10-N11-C12 -135°; N11-C12-C14-C15 50°	0.0
2	C5-C6-S7-H31 169°; C5-C6-C8-C9 119°; C6-C10-N11-C12 -135°; N11-C12-C14-C15 140°	0.1
3	C5-C6-S7-H31 171°; C5-C6-C8-C9 -24°; C6-C10-N11-C12 -137°; N11-C12-C14-C15 141°	3.8
4	C5-C6-S7-H31 168°; C5-C6-C8-C9 -2°; C6-C10-N11-C12 -129°; N11-C12-C14-C15 -38°	7.0
5	C5-C6-S7-H31 -44°; C5-C6-C8-C9 132°; C6-C10-N11-C12 -128°; N11-C12-C14-C15 -39°	10.6